**Enthalpies of isomers, calculated (isolated molecules, 298.15 K)**

C16H21FN4OS (±0.014 eV):

| isomer | enthalpy above the lowest of these (eV) |
| --- | --- |
| Fc1nn(CO[C@@H]2CC[C@@H]3NCSCCC[C@H]32)c2cnccc12 | 0.000 |
| Fc1nn(CO[C@@H]2CC[C@H]3NCSCCC[C@H]32)c2cnccc12 | 0.062 |
| Fc1nn(CO[C@@H]2CC[C@@H]3NCSCCC[C@@H]32)c2cnccc12 | 0.081 |
| Fc1nn(CO[C@@H]2CC[C@H]3NCSCCC[C@@H]32)c2cnccc12 | 0.211 |

C18H27N3O (±0.014 eV):

| isomer | enthalpy above the lowest of these (eV) |
| --- | --- |
| c1ccc(NC[C@@H]2N[C@@H]3CN[C@@H]3[C@@H]2CCC[C@@H]2CCO2)cc1 | 0.000 |
| c1ccc(NC[C@@H]2N[C@@H]3CN[C@@H]3[C@H]2CCC[C@H]2CCO2)cc1 | 0.077 |
| c1ccc(NC[C@@H]2N[C@@H]3CN[C@H]3[C@@H]2CCC[C@H]2CCO2)cc1 | 1.298 |

C14H16N4O4S2 (±0.04 eV):

| isomer | enthalpy above the lowest of these (eV) |
| --- | --- |
| CCOc1cc(C(=O)Nc2cncnn2)ccc1SCS(C)(=O)=O | 0.000 |
| C=CC1(Oc2nnc(Sc3nnc(C(=O)O)s3)o2)CCCCCC1 | 0.931 |
| CO/N=C\c1c(CO)c(S(C)(=O)=O)nc(N)c1Sc1ccccn1 | 0.970 |
| O=S(=O)(c1nnc(/C=N/O)o1)[C@@H]1CC[C@H]2Sc3cc[nH]c3C[C@H]2C1 | 1.696 |